Calculated positions (Å) and forces (kJ/mol/Å, ±0.9), distorted molecules. Atoms in the order of the SMILES, hydrogens last

O=C(CB(O)O)/N=C/Br

Energy above the relaxed shape: 651.0 kJ/mol

14
positions, forces
O 1.773 -0.924 -1.384 -430.2 296.8 93.7
C 0.752 -0.413 -0.856 134.6 -222.4 233.4
C 0.188 -1.078 0.597 -292.8 -118.6 -517.2
B -0.061 -0.171 1.923 491.0 -2013.7 -362.7
O 0.165 -0.821 2.985 88.3 -383.3 364.8
O -0.289 0.894 1.808 -562.0 2547.4 -529.2
N -0.149 0.939 -1.292 354.4 -327.0 1354.9
C -0.165 0.983 -2.423 -98.3 -131.7 -1172.0
Br -0.947 2.495 -3.091 -74.2 142.6 -160.2
H 0.598 -2.098 0.489 22.1 67.3 85.8
H -1.116 -1.460 0.107 322.0 131.8 138.3
H 0.095 -0.323 3.760 -16.9 93.8 178.2
H -0.381 1.418 0.868 29.5 -217.1 320.2
H 0.022 0.081 -3.063 32.7 134.3 -28.0

Bond to hydrogen, length, relaxed length, force on H away from its neighbour:
C3–H10 1.105 1.086 -62.3
C3–H11 1.444 1.097 -372.5
O5–H12 0.924 0.959 201.3
O6–H13 1.080 0.967 -386.5
C8–H14 1.122 1.086 -86.6

COC[SiH2]CC(C)=O

Energy above the relaxed shape: 58.1 kJ/mol

20
positions, forces
C -2.276 1.116 0.370 51.0 -862.1 459.8
O -1.422 0.212 -0.390 -8.8 107.1 -47.6
C -1.291 -1.115 0.105 -34.7 41.2 22.4
Si 0.297 -1.758 -0.660 0.3 7.6 -3.1
C 1.733 -0.845 0.159 -2.8 -0.4 1.5
C 1.346 0.558 0.548 -3.5 0.0 3.0
C 1.513 1.625 -0.501 -1.2 2.7 0.5
O 0.904 0.803 1.652 2.8 -0.8 -3.8
H -1.831 1.116 1.423 -50.1 63.5 -121.9
H -2.354 1.974 -0.046 -34.4 532.6 -280.3
H -3.258 0.547 0.511 79.4 114.8 -37.9
H -2.178 -1.712 -0.136 -0.6 -1.4 1.1
H -1.185 -1.105 1.197 -0.1 -2.3 5.2
H 0.455 -3.210 -0.432 -1.3 0.6 0.8
H 0.281 -1.490 -2.111 -0.2 -1.0 1.0
H 2.583 -0.845 -0.523 1.8 -0.1 -1.2
H 1.997 -1.388 1.066 0.5 -0.1 0.1
H 1.117 2.567 -0.133 0.9 -1.5 -0.8
H 2.570 1.738 -0.746 -0.1 0.0 0.3
H 0.988 1.332 -1.410 1.0 -0.4 0.8

Bond to hydrogen, length, relaxed length, force on H away from its neighbour:
C1–H9 1.143 1.093 -131.8
C1–H10 0.957 1.087 602.3
C1–H11 1.144 1.094 -130.0
C3–H12 1.096 1.096 1.0
C3–H13 1.097 1.097 5.1
Si4–H14 1.478 1.478 -0.6
Si4–H15 1.476 1.476 -1.2
C5–H16 1.090 1.090 2.2
C5–H17 1.090 1.090 0.3
C7–H18 1.086 1.086 -1.9
C7–H19 1.091 1.091 -0.2
C7–H20 1.090 1.090 -1.0

CP(C)/C(CC(C)(C)C)=N/O

Energy above the relaxed shape: 146.4 kJ/mol

29
positions, forces
C -0.992 -1.625 -2.451 16.4 103.8 -344.8
P -1.598 -0.374 -1.361 -108.7 116.9 80.6
C -3.180 -1.161 -0.829 -189.9 144.0 -244.4
C -0.531 -0.744 0.096 -713.1 -175.0 148.0
C 0.783 -0.446 0.030 638.6 189.5 194.5
C 1.241 1.005 0.492 62.2 126.5 125.4
C 0.879 1.227 2.004 18.7 148.2 -43.1
C 0.597 2.138 -0.329 -24.2 -5.4 67.9
C 2.803 1.162 0.389 -65.9 -153.7 -62.4
N -1.250 -1.241 1.097 319.1 54.7 -28.7
O -0.275 -1.493 2.243 -173.8 -9.4 -72.2
H -0.943 -2.540 -2.013 -7.9 -274.3 133.7
H -1.638 -1.732 -3.401 95.7 39.5 140.0
H 0.043 -1.402 -2.763 -44.9 13.7 -10.7
H -3.031 -2.169 -0.576 10.2 -119.5 73.7
H -3.916 -1.177 -1.760 158.2 12.2 148.1
H -3.751 -0.578 -0.093 57.2 -35.7 2.7
H 1.429 -1.034 0.726 -69.0 -22.0 -68.8
H 1.156 -0.527 -0.953 49.8 -31.4 -123.3
H 1.211 2.275 2.324 -45.8 -122.2 -56.4
H 1.352 0.544 2.703 4.5 -28.3 -25.2
H -0.203 1.169 2.131 6.6 -0.9 13.3
H 0.994 3.146 -0.032 -51.7 -92.8 -0.2
H 0.802 2.029 -1.385 -0.6 -14.1 -31.1
H -0.495 2.046 -0.174 44.2 57.6 -22.4
H 3.158 2.161 0.733 -31.1 -84.6 -31.2
H 3.260 0.320 0.966 -7.7 87.7 -16.9
H 3.071 0.946 -0.677 10.9 56.4 70.0
H -0.905 -1.926 2.842 42.2 18.6 -16.1

Bond to hydrogen, length, relaxed length, force on H away from its neighbour:
C1–H12 1.016 1.090 304.4
C1–H13 1.154 1.090 -172.5
C1–H14 1.104 1.088 -36.3
C3–H15 1.050 1.088 133.9
C3–H16 1.187 1.090 -214.4
C3–H17 1.099 1.089 -46.9
C5–H18 1.117 1.091 -71.2
C5–H19 1.055 1.093 135.0
C7–H20 1.145 1.091 -140.9
C7–H21 1.086 1.090 3.5
C7–H22 1.091 1.090 -4.9
C8–H23 1.123 1.091 -101.6
C8–H24 1.081 1.091 31.7
C8–H25 1.107 1.089 -51.5
C9–H26 1.115 1.091 -95.4
C9–H27 1.118 1.092 -77.9
C9–H28 1.120 1.092 -74.9
O11–H29 0.971 0.960 -45.6